Calculated conformers (gas phase, atoms numbered as in the SMILES, hydrogens last, from a machine-learned potential, ±0.1 kcal/mol)

CC(C)/C=C/c1cccc(C(C)(C)C)c1

conformer: shape, energy above the lowest (kcal/mol)
1: C1-C2-C4-C5 119°; C4-C5-C6-C7 -9°; C9-C10-C11-C12 1°, 0.00
2: C1-C2-C4-C5 116°; C4-C5-C6-C7 164°; C9-C10-C11-C12 58°, 0.02
3: C1-C2-C4-C5 -4°; C4-C5-C6-C7 -18°; C9-C10-C11-C12 118°, 0.41
4: C1-C2-C4-C5 124°; C4-C5-C6-C7 17°; C9-C10-C11-C12 -179°, 0.47
5: C1-C2-C4-C5 -2°; C4-C5-C6-C7 159°; C9-C10-C11-C12 116°, 0.50

CC(C)/C=C\c1cccc(C(C)(C)C)c1

1: C1-C2-C4-C5 110°; C4-C5-C6-C7 139°; C9-C10-C11-C12 117°, 0.00
2: C1-C2-C4-C5 -110°; C4-C5-C6-C7 -142°; C9-C10-C11-C12 -180°, 0.10
3: C1-C2-C4-C5 -110°; C4-C5-C6-C7 41°; C9-C10-C11-C12 -179°, 0.48
4: C1-C2-C4-C5 -122°; C4-C5-C6-C7 83°; C9-C10-C11-C12 119°, 1.71

CC(=O)NN1CCC(C(F)(F)F)CC1

1: C1-C2-N4-N5 178°; C2-N4-N5-C6 64°; C7-C8-C9-F10 62°; N4 on N5 equatorial; C9 on C8 equatorial, 0.00
2: C1-C2-N4-N5 1°; C2-N4-N5-C6 -118°; C7-C8-C9-F10 -59°; N4 on N5 equatorial; C9 on C8 equatorial, 0.26
3: C1-C2-N4-N5 1°; C2-N4-N5-C6 117°; C7-C8-C9-F10 62°; N4 on N5 axial; C9 on C8 equatorial, 2.40
4: C1-C2-N4-N5 -180°; C2-N4-N5-C6 -69°; C7-C8-C9-F10 -59°; N4 on N5 axial; C9 on C8 equatorial, 4.78
5: C1-C2-N4-N5 -176°; C2-N4-N5-C6 86°; C7-C8-C9-F10 61°; N4 on N5 axial; C9 on C8 equatorial, 4.87

CCOc1cnnnc1C(=O)Cn1nnc(B(O)O)c1C(C)=O

1: C1-C2-O3-C4 180°; C2-O3-C4-C5 0°; N8-C9-C10-O11 -161°; C9-C10-C12-N13 163°; C10-C12-N13-N14 111°; hydrogen bond O19-H···N15 2.20 Å, 0.00
2: C1-C2-O3-C4 80°; C2-O3-C4-C5 2°; N8-C9-C10-O11 -158°; C9-C10-C12-N13 161°; C10-C12-N13-N14 112°; hydrogen bond O19-H···N15 2.20 Å, 1.04
3: C1-C2-O3-C4 80°; C2-O3-C4-C5 1°; N8-C9-C10-O11 -159°; C9-C10-C12-N13 164°; C10-C12-N13-N14 111°; hydrogen bond O18-H···N15 2.20 Å, 1.07
4: C1-C2-O3-C4 77°; C2-O3-C4-C5 6°; N8-C9-C10-O11 -71°; C9-C10-C12-N13 -177°; C10-C12-N13-N14 112°; hydrogen bond O19-H···N15 2.24 Å, 4.61
5: C1-C2-O3-C4 79°; C2-O3-C4-C5 3°; N8-C9-C10-O11 164°; C9-C10-C12-N13 -176°; C10-C12-N13-N14 101°; hydrogen bond O18-H···O23 1.82 Å; hydrogen bond O19-H···N15 2.29 Å, 4.72